Distorted molecules, calculated positions (nm) and forces (kJ/mol/nm, ±9). Atoms in the order of the SMILES, hydrogens last

O=C(O)CC1=C[C@@H]([N+](=O)[O-])C1

Energy above the relaxed shape: 194.1 kJ/mol

atom	x (nm)	y (nm)	z (nm)	Fx (kJ/mol/nm)	Fy (kJ/mol/nm)	Fz (kJ/mol/nm)
O1	0.0174	0.2796	0.0419	-2188	-2476	4528
C2	-0.0364	0.2156	0.1409	1238	-1057	-4405
O3	-0.0909	0.2697	0.2477	902	2919	-861
C4	-0.0629	0.0540	0.1472	3694	3248	2393
C5	-0.0015	-0.0103	0.0345	1660	-3131	694
C6	0.0957	-0.1082	0.0217	-1539	1607	733
C7	0.0934	-0.1107	-0.1240	-4783	-993	699
N8	0.0410	-0.2385	-0.1915	-2447	411	6856
O9	0.0595	-0.2572	-0.3027	1369	-710	-5465
O10	-0.0346	-0.3087	-0.1181	1084	707	-777
C11	-0.0332	-0.0055	-0.1068	5184	3054	-2695
H12	-0.0708	0.3669	0.2245	-682	-1346	1056
H13	-0.0179	0.0265	0.2501	-419	120	-1662
H14	-0.1636	0.0468	0.1619	-2729	-431	-159
H15	0.1555	-0.1657	0.0868	499	-263	802
H16	0.1734	-0.0834	-0.1767	2921	1273	-2053
H17	0.0057	0.0964	-0.1599	-1321	-1994	1165
H18	-0.1224	-0.0348	-0.1457	-2443	-942	-846

CN(C)C[C@@H](O)[C@@H](O)P(C)C

Energy above the relaxed shape: 1132.5 kJ/mol

atom	x (nm)	y (nm)	z (nm)	Fx (kJ/mol/nm)	Fy (kJ/mol/nm)	Fz (kJ/mol/nm)
C1	0.0634	-0.1789	0.2166	5529	-4052	-20403
N2	-0.0416	-0.1958	0.0958	-1175	3802	946
C3	-0.1399	-0.2874	0.1284	214	-3261	-9464
C4	-0.0186	-0.1780	-0.0536	13100	-14	8108
C5	0.0671	-0.0491	-0.0861	-1055	-502	-1084
O6	0.1288	-0.0606	-0.2131	-297	-3982	1219
C7	-0.0287	0.0612	-0.0894	1902	3798	3508
O8	-0.0843	0.0900	0.0445	1036	-4279	278
P9	0.0626	0.2176	-0.1272	-3850	1049	-5139
C10	0.1441	0.2823	0.0066	6882	-3871	-4753
C11	-0.1054	0.3343	-0.1142	8289	3640	-10950
H12	0.0307	-0.1928	0.2940	-6290	-1742	14196
H13	0.1236	-0.2973	0.1723	-608	3130	2017
H14	0.1142	-0.1023	0.1713	1824	1938	735
H15	-0.2342	-0.2715	0.0522	2026	-537	1573
H16	-0.1783	-0.2726	0.2129	-2583	624	6940
H17	-0.1004	-0.3971	0.1047	-918	1479	897
H18	0.0761	-0.2592	-0.0602	-1917	1144	-734
H19	-0.0801	-0.2120	-0.1133	-6596	-2476	-5169
H20	0.1440	-0.0282	-0.0121	-28	-402	330
H21	0.1458	0.0106	-0.2689	-119	2441	-380
H22	-0.1117	0.0393	-0.1429	-1993	-244	-2603
H23	-0.0725	-0.0125	0.0719	-1301	2705	853
H24	0.2481	0.1897	0.0208	-2462	2506	-548
H25	0.1953	0.3683	-0.0131	952	2210	-358
H26	0.1078	0.2655	0.0884	-4178	-734	8858
H27	-0.0524	0.4379	-0.1476	-1190	-1797	1925
H28	-0.1353	0.3145	-0.0322	-3983	-1490	10253
H29	-0.1707	0.3321	-0.1955	-1211	-1082	-1053

C/N=C/C=C\C(=O)O

Energy above the relaxed shape: 476.8 kJ/mol

atom	x (nm)	y (nm)	z (nm)	Fx (kJ/mol/nm)	Fy (kJ/mol/nm)	Fz (kJ/mol/nm)
C1	-0.0942	0.1325	-0.1936	-229	1508	4704
N2	-0.0413	0.0454	-0.0748	-1225	1814	-3134
C3	0.0853	0.0477	-0.0730	-174	-1642	4778
C4	0.1455	-0.0256	0.0590	1038	-645	-1246
C5	0.0850	-0.1128	0.1536	6448	2384	-690
C6	-0.0512	-0.1259	0.1730	8579	-10877	15936
O7	-0.0885	-0.2062	0.2834	2591	3168	-3814
O8	-0.1371	-0.0945	0.1120	-15024	2766	-6140
H9	-0.1695	0.2106	-0.1509	1462	-1236	-580
H10	-0.0089	0.1805	-0.2348	298	454	-811
H11	-0.1487	0.0727	-0.2544	-1249	-1756	-2069
H12	0.1388	0.1158	-0.1358	954	-128	-252
H13	0.2597	-0.0180	0.0637	-1717	-127	-1
H14	0.1693	-0.1553	0.2323	-2865	920	-1933
H15	-0.1337	-0.0427	0.0404	1114	3398	-4749